**Bond lengths and angles (computed, gas phase, atoms numbered as in the SMILES, hydrogens last)**

**O=[N+]([O-])c1cccc(/N=C/[C@@H]2CCC[C@H]3CCSC[C@H]32)c1**

bond: length (Å)
- O1=N2: 1.223
- N2-O3: 1.222
- N2-C4: 1.470
- C4:C5: 1.384
- C5:C6: 1.391
- C6:C7: 1.388
- C7:C8: 1.397
- C8-N9: 1.409
- N9=C10: 1.273
- C10-C11: 1.497
- C11-C12: 1.541
- C12-C13: 1.522
- C13-C14: 1.524
- C14-C15: 1.529
- C15-C16: 1.532
- C16-C17: 1.521
- C17-S18: 1.806
- S18-C19: 1.805
- C19-C20: 1.529
- C8:C21: 1.393
- C21:C4: 1.386
- C20-C11: 1.530
- C20-C15: 1.540

angle: value (degrees)
- O1-N2-O3: 124.7
- O1-N2-C4: 117.6
- O3-N2-C4: 117.7
- N2-C4-C5: 118.8
- N2-C4-C21: 118.3
- C5-C4-C21: 122.9
- C4-C5-C6: 117.9
- C5-C6-C7: 120.6
- C6-C7-C8: 120.5
- C7-C8-N9: 118.6
- C7-C8-C21: 119.6
- N9-C8-C21: 121.8
- C8-N9-C10: 117.8
- N9-C10-C11: 123.3

**CCN[C@@H]1CC[C@@H]1N(C(=O)[C@@H](NC(C)=O)C(=O)OC)[C@H](O)CO**

bond: length (Å)
- C1-C2: 1.515
- C2-N3: 1.464
- N3-C4: 1.450
- C4-C5: 1.553
- C5-C6: 1.550
- C6-C7: 1.548
- C7-N8: 1.461
- N8-C9: 1.367
- C9=O10: 1.222
- C9-C11: 1.533
- C11-N12: 1.431
- N12-C13: 1.360
- C13-C14: 1.505
- C13=O15: 1.219
- C11-C16: 1.533
- C16=O17: 1.200
- C16-O18: 1.335
- O18-C19: 1.434
- N8-C20: 1.467
- C20-O21: 1.412
- C20-C22: 1.521
- C22-O23: 1.409
- C7-C4: 1.560

angle: value (degrees)
- C1-C2-N3: 110.3
- C2-N3-C4: 113.0
- N3-C4-C5: 120.0
- N3-C4-C7: 115.3
- C5-C4-C7: 89.5
- C4-C5-C6: 90.1
- C5-C6-C7: 90.1
- C6-C7-N8: 119.9
- C6-C7-C4: 89.9
- N8-C7-C4: 117.9
- C7-N8-C9: 118.6
- C7-N8-C20: 117.3
- C9-N8-C20: 117.2
- N8-C9-O10: 123.0

**CCN[C@@H]1CC[C@@H]1N(C(=O)[C@H](NC(C)=O)C(=O)OC)[C@@H](O)CO**

bond: length (Å)
- C1-C2: 1.516
- C2-N3: 1.459
- N3-C4: 1.444
- C4-C5: 1.556
- C5-C6: 1.550
- C6-C7: 1.547
- C7-N8: 1.461
- N8-C9: 1.354
- C9=O10: 1.226
- C9-C11: 1.535
- C11-N12: 1.431
- N12-C13: 1.362
- C13-C14: 1.505
- C13=O15: 1.219
- C11-C16: 1.534
- C16=O17: 1.198
- C16-O18: 1.338
- O18-C19: 1.436
- N8-C20: 1.457
- C20-O21: 1.412
- C20-C22: 1.532
- C22-O23: 1.412
- C7-C4: 1.561

angle: value (degrees)
- C1-C2-N3: 110.2
- C2-N3-C4: 112.9
- N3-C4-C5: 120.2
- N3-C4-C7: 116.8
- C5-C4-C7: 89.3
- C4-C5-C6: 90.2
- C5-C6-C7: 90.1
- C6-C7-N8: 120.1
- C6-C7-C4: 90.2
- N8-C7-C4: 117.2
- C7-N8-C9: 119.1
- C7-N8-C20: 115.8
- C9-N8-C20: 123.7
- N8-C9-O10: 122.5

**C=C(C(=O)NC(=O)O)c1cnccn1**

bond: length (Å)
- C1=C2: 1.339
- C2-C3: 1.505
- C3=O4: 1.227
- C3-N5: 1.357
- N5-C6: 1.415
- C6=O7: 1.197
- C6-O8: 1.321
- C2-C9: 1.481
- C9:C10: 1.401
- C10:N11: 1.328
- N11:C12: 1.334
- C12:C13: 1.388
- C13:N14: 1.332
- N14:C9: 1.337

angle: value (degrees)
- C1-C2-C3: 116.1
- C1-C2-C9: 120.9
- C3-C2-C9: 123.0
- C2-C3-O4: 120.3
- C2-C3-N5: 116.7
- O4-C3-N5: 122.9
- C3-N5-C6: 126.5
- N5-C6-O7: 120.0
- N5-C6-O8: 115.3
- O7-C6-O8: 124.7
- C2-C9-C10: 120.4
- C2-C9-N14: 119.4
- C10-C9-N14: 120.2
- C9-C10-N11: 122.6

**Cc1cccc(NC(=O)C[N+](=O)[O-])c1**

bond: length (Å)
- C1-C2: 1.503
- C2:C3: 1.390
- C3:C4: 1.392
- C4:C5: 1.384
- C5:C6: 1.397
- C6-N7: 1.411
- N7-C8: 1.350
- C8=O9: 1.214
- C8-C10: 1.534
- C10-N11: 1.490
- N11=O12: 1.215
- N11-O13: 1.229
- C6:C14: 1.391
- C14:C2: 1.397

angle: value (degrees)
- C1-C2-C3: 121.1
- C1-C2-C14: 119.3
- C3-C2-C14: 119.6
- C2-C3-C4: 120.3
- C3-C4-C5: 120.3
- C4-C5-C6: 119.6
- C5-C6-N7: 116.4
- C5-C6-C14: 120.3
- N7-C6-C14: 123.3
- C6-N7-C8: 128.1
- N7-C8-O9: 126.8
- N7-C8-C10: 115.7
- O9-C8-C10: 117.4
- C8-C10-N11: 114.9

**CCC(=O)Cc1ccc(C)cc1**

bond: length (Å)
- C1-C2: 1.517
- C2-C3: 1.511
- C3=O4: 1.211
- C3-C5: 1.519
- C5-C6: 1.510
- C6:C7: 1.396
- C7:C8: 1.388
- C8:C9: 1.396
- C9-C10: 1.503
- C9:C11: 1.392
- C11:C12: 1.392
- C12:C6: 1.391

angle: value (degrees)
- C1-C2-C3: 113.3
- C2-C3-O4: 122.4
- C2-C3-C5: 116.4
- O4-C3-C5: 121.2
- C3-C5-C6: 109.9
- C5-C6-C7: 120.0
- C5-C6-C12: 121.5
- C7-C6-C12: 118.5
- C6-C7-C8: 120.6
- C7-C8-C9: 121.1
- C8-C9-C10: 120.8
- C8-C9-C11: 118.1
- C10-C9-C11: 121.1
- C9-C11-C12: 121.0